# Reaction enthalpies from bond strengths, calculated (isolated molecules, 298.15 K, bond dissociation enthalpies in kcal/mol, from a machine-learned potential, ±0.5 kcal/mol)

CC(CC=O)CCO + Br → CC(CC=O)CCBr + O
Broken: C-O in CC(CC=O)CCO 95.6, Br-H in Br 87.2
Formed: C-Br in CC(CC=O)CCBr 70.2, O-H in O 118.6
ΔH = 182.8 - 188.8 = -6.0 kcal/mol

CC(CC=O)C[N+](=O)[O-] + OO → O + CC(CC(=O)O)C[N+](=O)[O-]
Broken: H-C in CC(CC=O)C[N+](=O)[O-] 90.2, O-O in OO 50.1
Formed: H-O in O 118.6, C-O in CC(CC(=O)O)C[N+](=O)[O-] 110.3
ΔH = 140.3 - 228.9 = -88.6 kcal/mol